Reaction energies (computed, gas phase, 298.15 K, from a machine-learned potential, ±0.7 kcal/mol)

reaction                                                                                                               type                                             heat of reaction (kcal/mol)
CC(C)(C)c1ccc(S(C)(=O)=O)[nH]1 + methane, C → ethane, CC + CC(C)c1ccc(S(C)(=O)=O)[nH]1                                 exchange of groups with methane                  5.1
CC(C)(C)c1ccc(S(C)(=O)=O)[nH]1 + nitric acid, O[N+](=O)[O-] → CC(C)(C)c1[nH]c(S(C)(=O)=O)cc1[N+](=O)[O-] + water, O    nitration of the aromatic ring with nitric acid  -27.1
CC(C)(C)c1ccc(S(C)(=O)=O)[nH]1 + methane, C → isobutane, CC(C)C + Cc1ccc(S(C)(=O)=O)[nH]1                              exchange of groups with methane                  4.5
CC(C)(C)c1ccc(S(C)(=O)=O)[nH]1 + nitric acid, O[N+](=O)[O-] → CC(C)(C)c1cc([N+](=O)[O-])c(S(C)(=O)=O)[nH]1 + water, O  nitration of the aromatic ring with nitric acid  -27.6
NC(=O)C1CCCCC1Cl → NC(=O)C1=CCCCC1 + hydrogen chloride, Cl                                                             loss of hydrogen chloride                        14.9
NC(=O)C1CCCCC1Cl + water, O → NC(=O)C1CCCCC1O + hydrogen chloride, Cl                                                  exchange of chlorine for hydroxyl                3.5
NC(=O)C1CCCCC1Cl + chlorine, ClCl → NC(=O)C1CC(Cl)CCC1Cl + hydrogen chloride, Cl                                       chlorination of a saturated carbon               -31.8
NC(=O)C1CCCCC1Cl + chlorine, ClCl → NC(=O)C1CCCCC1(Cl)Cl + hydrogen chloride, Cl                                       chlorination of a saturated carbon               -26.4
COP(=O)(OC)OC[SiH3] + water, O → methanol, CO + COP(=O)(O)OC[SiH3]                                                     hydrolysis of the phosphate                      3.0
COP(=O)(OC)OC[SiH3] + water, O → COP(=O)(O)OC + OC[SiH3]                                                               hydrolysis of the phosphate                      3.2
COP(=O)(OC)OC[SiH3] + chlorine, ClCl → COP(=O)(OC[SiH3])OCCl + hydrogen chloride, Cl                                   chlorination of a saturated carbon               -28.9
COP(=O)(OC)OC[SiH3] + chlorine, ClCl → COP(=O)(OC)OC([SiH3])Cl + hydrogen chloride, Cl                                 chlorination of a saturated carbon               -29.3